# Tautomers, calculated (gas phase, 298.15 K, ±3 kJ/mol)

| tautomer A | tautomer B | ΔH (A to B) (kJ/mol) | ΔG (A to B) (kJ/mol) |
| --- | --- | --- | --- |
| C=C(O)Oc1ccc2cccc(C(C)C)c2c1 | CC(=O)Oc1ccc2cccc(C(C)C)c2c1 | -102 | -104 |
| C=C(O)Oc1ccc2cccc(C(F)(F)F)c2c1 | CC(=O)Oc1ccc2cccc(C(F)(F)F)c2c1 | -103 | -105 |
| C=C(O)Oc1ccc2cccc(C=O)c2c1 | CC(=O)Oc1ccc2cccc(C=O)c2c1 | -103 | -105 |
| C=C(O)Oc1ccc2cccc(CO)c2c1 | CC(=O)Oc1ccc2cccc(CO)c2c1 | -102 | -104 |
| C=C(O)Oc1ccc2cccc(N(C)C)c2c1 | CC(=O)Oc1ccc2cccc(N(C)C)c2c1 | -103 | -105 |
| C=C(O)Oc1ccc2cccc(N)c2c1 | CC(=O)Oc1ccc2cccc(N)c2c1 | -102 | -103 |
| C=C(O)Oc1ccc2cccc(OC(=C)O)c2c1 | CC(=O)Oc1ccc2cccc(OC(C)=O)c2c1 | -202 | -207 |
| C=C(O)Oc1cccc2ccc(OC(C)=O)cc12 | CC(=O)Oc1ccc2cccc(OC(C)=O)c2c1 | -100 | -103 |
| C=C(O)Oc1ccc2cccc(OC(C)=O)c2c1 | CC(=O)Oc1ccc2cccc(OC(C)=O)c2c1 | -102 | -104 |
| C=C(O)Oc1ccc2ccccc2c1 | CC(=O)Oc1ccc2ccccc2c1 | -101 | -104 |